**Calculated reaction energies (gas phase, 298.15 K, machine-learned potential, ±0.02 eV)**

| reaction | type | ΔH (eV) | ΔG (eV) |
| --- | --- | --- | --- |
| C=C(C)C1C=N1 + hydrogen ([H][H]) → CC(C)C1C=N1 | hydrogenation of the C=C bond | -1.197 | -0.820 |
| C=C(C)C1C=N1 + 1,3-butadiene (C=CC=C) → CC1(C2C=N2)CC=CCC1 | Diels-Alder reaction with 1,3-butadiene | -1.700 | -1.023 |
| C=C(C)C1C=N1 + water (O) → CC(CO)C1C=N1 | addition of water to the C=C bond | -0.305 | 0.209 |
| C=C(C)C1C=N1 + hydrogen bromide (Br) → CC(CBr)C1C=N1 | addition of hydrogen bromide to the C=C bond | -0.658 | -0.174 |
| C=C(C)C1C=N1 + hydrogen chloride (Cl) → CC(C)(Cl)C1C=N1 | addition of hydrogen chloride to the C=C bond | -0.734 | -0.246 |
| C=C(C)C1C=N1 + hydrogen bromide (Br) → CC(C)(Br)C1C=N1 | addition of hydrogen bromide to the C=C bond | -0.814 | -0.324 |
| C=C(C)C1C=N1 + water (O) → CC(C)(O)C1C=N1 | addition of water to the C=C bond | -0.584 | -0.076 |
| C=C(C)C1C=N1 + methane (C) → propene (C=CC) + CC1C=N1 | exchange of groups with methane | 0.286 | 0.204 |
| C=CC1C=N1 + hydrogen chloride (Cl) → ClCCC1C=N1 | addition of hydrogen chloride to the C=C bond | -0.610 | -0.142 |
| C=CC1C=N1 + 1,3-butadiene (C=CC=C) → C1=CCC(C2C=N2)CC1 | Diels-Alder reaction with 1,3-butadiene | -1.652 | -1.020 |
| C=CC1C=N1 + hydrogen ([H][H]) → CCC1C=N1 | hydrogenation of the C=C bond | -1.248 | -0.884 |
| C=CC1C=N1 + bromine (BrBr) → BrCC(Br)C1C=N1 | addition of bromine to the C=C bond | -1.215 | -0.724 |
| C=CC1C=N1 + chlorine (ClCl) → C=CC1(Cl)C=N1 + hydrogen chloride (Cl) | chlorination of a saturated carbon | -1.291 | -1.276 |
| C=CC1C=N1 + hydrogen ([H][H]) → C=CC1CN1 | hydrogenation of the C=N bond | -1.472 | -1.078 |
| C=CC1C=N1 + hydrogen bromide (Br) → BrCCC1C=N1 | addition of hydrogen bromide to the C=C bond | -0.705 | -0.234 |
| C=CC1C=N1 + water (O) → OCCC1C=N1 | addition of water to the C=C bond | -0.358 | 0.142 |
| CC#CC1C=N1 + hydrogen ([H][H]) → CC=CC1C=N1 | hydrogenation of the C#C bond to C=C | -1.770 | -1.349 |
| CC#CC1C=N1 + chlorine (ClCl) → ClCC#CC1C=N1 + hydrogen chloride (Cl) | chlorination of a saturated carbon | -1.046 | -1.017 |
| CC#CC1C=N1 + hydrogen ([H][H]) → CC#CC1CN1 | hydrogenation of the C=N bond | -1.510 | -1.115 |
| CC#CC1C=N1 + chlorine (ClCl) → CC#CC1(Cl)C=N1 + hydrogen chloride (Cl) | chlorination of a saturated carbon | -1.233 | -1.210 |
| CC#CC1C=N1 + methane (C) → propyne (C#CC) + CC1C=N1 | exchange of groups with methane | 0.219 | 0.209 |
| CC(=O)C1C=N1 + methane (C) → ethane (CC) + O=CC1C=N1 | exchange of groups with methane | 0.434 | 0.404 |
| CC(=O)C1C=N1 + hydrogen ([H][H]) → CC(O)C1C=N1 | hydrogenation of the C=O bond | -0.589 | -0.202 |
| CC(=O)C1C=N1 + hydrogen ([H][H]) → CC(=O)C1CN1 | hydrogenation of the C=N bond | -1.573 | -1.181 |
| CC(=O)C1C=N1 + hydroxylamine (NO) → CC(=NO)C1C=N1 + water (O) | oxime formation | -0.431 | -0.364 |
| CC(=O)C1C=N1 + methylamine (CN) → CN=C(C)C1C=N1 + water (O) | imine formation with methylamine | 0.031 | 0.035 |
| CC(=O)C1C=N1 + chlorine (ClCl) → O=C(CCl)C1C=N1 + hydrogen chloride (Cl) | chlorination of a saturated carbon | -1.042 | -1.039 |
| CC(=O)C1C=N1 + chlorine (ClCl) → CC(=O)C1(Cl)C=N1 + hydrogen chloride (Cl) | chlorination of a saturated carbon | -1.250 | -1.225 |
| CC(=O)C1C=N1 + hydrogen cyanide (C#N) → CC(O)(C#N)C1C=N1 | addition of hydrogen cyanide to the carbonyl group | -0.397 | 0.094 |